**Calculated bonds broken and formed (gas phase, 298.15 K, bond dissociation enthalpies in kJ/mol, machine-learned potential, ±2 kJ/mol)**

COOC(=O)CC#N + [H][H] → N#CCC=O + COO
Broken: C-O in COOC(=O)CC#N 323.6, H-H in [H][H] 435.4
Formed: C-H in N#CCC=O 379.7, O-H in COO 357.1
ΔH = 759.0 - 736.8 = 22.2 kJ/mol

COOC(=O)CC(C)C + CCl → C + COOC(=O)CC(C)CCl
Broken: H-C in COOC(=O)CC(C)C 427.5, C-Cl in CCl 349.7
Formed: H-C in C 438.0, C-Cl in COOC(=O)CC(C)CCl 358.2
ΔH = 777.2 - 796.2 = -19.0 kJ/mol